## Conformers, calculated (isolated molecules, atoms numbered as in the SMILES, hydrogens last, from a machine-learned potential, ±0.4 kJ/mol)

### C=C(C)[C@H](C#N)Cc1ccco1

conformer: shape | energy above the lowest (kJ/mol)
1: C1-C2-C4-C5 -124°; C2-C4-C7-C8 -57°; C4-C7-C8-C9 118° | 0.00
2: C1-C2-C4-C5 9°; C2-C4-C7-C8 55°; C4-C7-C8-C9 81° | 1.83
3: C1-C2-C4-C5 -123°; C2-C4-C7-C8 -173°; C4-C7-C8-C9 -110° | 2.38
4: C1-C2-C4-C5 -142°; C2-C4-C7-C8 59°; C4-C7-C8-C9 80° | 4.49
5: C1-C2-C4-C5 120°; C2-C4-C7-C8 -174°; C4-C7-C8-C9 -110° | 4.56

### COC(=C=O)CC1CCC1

1: C1-O2-C3-C4 -109°; O2-C3-C6-C7 56°; C3-C6-C7-C8 68° | 0.00
2: C1-O2-C3-C4 0°; O2-C3-C6-C7 -64°; C3-C6-C7-C8 -173° | 0.43
3: C1-O2-C3-C4 -1°; O2-C3-C6-C7 -66°; C3-C6-C7-C8 69° | 2.36
4: C1-O2-C3-C4 0°; O2-C3-C6-C7 -64°; C3-C6-C7-C8 -74° | 2.76
5: C1-O2-C3-C4 -6°; O2-C3-C6-C7 -82°; C3-C6-C7-C8 -60° | 4.13